Dissociation curves (computed, isolated molecules, molecules kept rigid in the shapes that they have in contact, zero with the same shapes far apart, machine-learned potential, ±0.1 kcal/mol)

N[C@@H]1COC1=O and CC (ethane), C···C:

distance (Å): interaction energy (kcal/mol)
- 3.20: -0.9
- 3.40: -2.1
- 3.60: -2.4
- 3.80: -2.3
- 4.00: -2.0
- 4.30: -1.4
- 4.60: -1.0
- 5.10: -0.6
- 5.60: -0.3
- 6.60: -0.1
- 7.60: -0.1
- 9.60: 0.0

C=CC[C@@H](C)Br and C#C (acetylene), Br···C:

- 3.37: -1.8
- 3.57: -2.9
- 3.77: -3.2
- 3.97: -3.0
- 4.17: -2.7
- 4.47: -2.1
- 4.77: -1.6
- 5.27: -1.0
- 5.77: -0.6
- 6.77: -0.3
- 7.77: -0.1
- 9.77: 0.0

C/C(Br)=C/C=O and C#C (acetylene), O···C:

- 2.84: -1.7
- 3.04: -3.4
- 3.24: -3.8
- 3.44: -3.6
- 3.64: -3.2
- 3.94: -2.5
- 4.24: -1.9
- 4.74: -1.2
- 5.24: -0.7
- 6.24: -0.3
- 7.24: -0.2
- 9.24: -0.1

C1CSCS1 and c1ccoc1 (furan), S···C:

- 3.36: -1.8
- 3.56: -3.5
- 3.76: -3.9
- 3.96: -3.7
- 4.16: -3.2
- 4.46: -2.5
- 4.76: -1.9
- 5.26: -1.2
- 5.76: -0.7
- 6.76: -0.3
- 7.76: -0.2
- 9.76: -0.1

O/C=C/CS and CO (methanol), H···O:

- 1.42: -2.1
- 1.62: -6.9
- 1.82: -7.9
- 2.02: -7.4
- 2.22: -6.4
- 2.52: -4.9
- 2.82: -3.6
- 3.32: -2.2
- 3.82: -1.4
- 4.82: -0.7
- 5.82: -0.3
- 7.82: -0.1

O=C=CCCl and O (water), Cl···H:

- 2.12: -2.1
- 2.32: -4.9
- 2.52: -5.5
- 2.72: -5.2
- 2.92: -4.5
- 3.22: -3.4
- 3.52: -2.5
- 4.02: -1.4
- 4.52: -0.8
- 5.52: -0.3
- 6.52: -0.1
- 8.52: 0.0